Acidities (computed, isolated molecules, 298.15 K, ±1.9 kJ/mol)

COC(=O)CN=CCF:

ion formed,atom,deprotonation enthalpy (kJ/mol)
COC(=O)[CH-]N=CCF,C,1477

NC(=O)NC1CCC1:

ion formed,atom,deprotonation enthalpy (kJ/mol)
NC(=O)[N-]C1CCC1,N,1499
[NH-]C(=O)NC1CCC1,N,1511

NC(Cl)C(=O)NCF:

ion formed,atom,deprotonation enthalpy (kJ/mol)
NC(Cl)C(=O)[N-]CF,N,1429
N[C-](Cl)C(=O)NCF,C,1513

C1CCC2NCNC2C1:

ion formed,atom,deprotonation enthalpy (kJ/mol)
C1CCC2NC[N-]C2C1,N,1601

C=CC(CO)SC#N:

ion formed,atom,deprotonation enthalpy (kJ/mol)
C=CC(C[O-])SC#N,O,1481

CCOC(=O)COC:

ion formed,atom,deprotonation enthalpy (kJ/mol)
CCOC(=O)[CH-]OC,C,1552

O=Cc1ccc(O)cn1:

ion formed,atom,deprotonation enthalpy (kJ/mol)
O=Cc1ccc([O-])cn1,O,1374

CSc1cc(S)no1:

ion formed,atom,deprotonation enthalpy (kJ/mol)
CSc1cc([S-])no1,S,1390

CCOS(=O)(=O)O:

ion formed,atom,deprotonation enthalpy (kJ/mol)
CCOS(=O)(=O)[O-],O,1312

NNc1nc(C=O)ns1:

ion formed,atom,deprotonation enthalpy (kJ/mol)
N[N-]c1nc(C=O)ns1,N,1400
[NH-]Nc1nc(C=O)ns1,N,1491